Isomers, calculated (gas phase, 298.15 K)

C16H24 (±0.3 kcal/mol)

isomer,relative enthalpy (kcal/mol)
CC(C)(C)[C@H]1CCC[C@@H](c2ccccc2)C1,0.0
CC(C)(C)[C@H]1CCC[C@H](c2ccccc2)C1,2.6

C10H8N6OS (±0.3 kcal/mol)

isomer,relative enthalpy (kcal/mol)
OCc1c(/C=C/n2ncnn2)cnc2nscc12,0.0
OCc1c(/C=C\n2ncnn2)cnc2nscc12,0.6

C8H11NO2S (±0.5 kcal/mol)

isomer,relative enthalpy (kcal/mol)
CC(=O)Oc1nc(C(C)C)cs1,0.0
Cc1cc(N)cc(S(C)(=O)=O)c1,7.6
OCCCSc1ccc(O)cn1,12.4

C6H8O4 (±0.5 kcal/mol)

isomer,relative enthalpy (kcal/mol)
C=C(C)C(C(=O)O)C(=O)O,0.0
O=C(O)[C@H]1CC[C@H](O)C1=O,2.4
O=C(O)C(C(=O)O)C1CC1,8.1
O=C[C@H]1C[C@@H](CO)C(=O)O1,17.2

C12H11ClS (±0.2 kcal/mol)

isomer,relative enthalpy (kcal/mol)
S/C=C/C=C/C=C/c1ccc(Cl)cc1,0.0
S/C=C/C=C\C=C\c1ccc(Cl)cc1,1.4
S/C=C/C=C/C=C\c1ccc(Cl)cc1,2.3
S/C=C/C=C\C=C/c1ccc(Cl)cc1,3.9

C14H18 (±0.6 kcal/mol)

isomer,relative enthalpy (kcal/mol)
C=C(C)c1cccc(/C=C/C(C)C)c1,0.0
C=Cc1cccc(/C=C/CC(C)C)c1,1.8
C=CC/C=C/c1cccc(C(C)C)c1,4.8
CCc1cccc(/C=C/C2CCC2)c1,9.0
CCC/C=C/c1cccc(C2CC2)c1,11.0
CCc1cccc(/C=C/CC2CC2)c1,11.6
C=CC[C@H](c1ccccc1)C1CCC1,13.8
c1ccc([C@H](C2CCC2)C2CC2)cc1,20.2

C12H12N2O2 (±0.3 kcal/mol)

isomer,relative enthalpy (kcal/mol)
N#CC/C(O)=C/C(=O)Cc1ccc(N)cc1,0.0
N#CC/C(O)=C\C(=O)Cc1ccc(N)cc1,9.8

C8H15F3NP (±0.2 kcal/mol)

isomer,relative enthalpy (kcal/mol)
C[P@](CC(F)(F)F)[C@H]1CCCCN1,0.0
C[P@](CC(F)(F)F)[C@@H]1CCCCN1,0.2